Calculated enthalpies of homolysis (isolated molecules, 298.15 K, ±0.02 eV):

CN(C)C=NCc1cccs1

{"bond": "C-N", "radicals_formed": "[CH3] + C[N]C=NCc1cccs1", "enthalpy_of_homolysis_ev": 3.470}
{"bond": "C-N", "radicals_formed": "C[N]C + [CH]=NCc1cccs1", "enthalpy_of_homolysis_ev": 3.987}
{"bond": "C-N", "radicals_formed": "CN(C)C=[N] + [CH2]c1cccs1", "enthalpy_of_homolysis_ev": 2.829}
{"bond": "C-C", "radicals_formed": "[CH2]N=CN(C)C + [c]1cccs1", "enthalpy_of_homolysis_ev": 4.152}
{"bond": "C-H", "radicals_formed": "[CH2]N(C)C=NCc1cccs1 + [H]", "enthalpy_of_homolysis_ev": 3.977}
{"bond": "C-H", "radicals_formed": "CN(C)[C]=NCc1cccs1 + [H]", "enthalpy_of_homolysis_ev": 4.322}
{"bond": "C-H", "radicals_formed": "CN(C)C=N[CH]c1cccs1 + [H]", "enthalpy_of_homolysis_ev": 3.286}
{"bond": "C-H", "radicals_formed": "CN(C)C=NCc1[c]ccs1 + [H]", "enthalpy_of_homolysis_ev": 4.992}
{"bond": "C-H", "radicals_formed": "CN(C)C=NCc1c[c]cs1 + [H]", "enthalpy_of_homolysis_ev": 4.984}
{"bond": "C-H", "radicals_formed": "CN(C)C=NCc1cc[c]s1 + [H]", "enthalpy_of_homolysis_ev": 5.087}

C=CC[SiH2]CC=O

{"bond": "C-C", "radicals_formed": "[CH]=C + [CH2][SiH2]CC=O", "enthalpy_of_homolysis_ev": 4.316}
{"bond": "C-Si", "radicals_formed": "[CH2]C=C + O=CC[SiH2]", "enthalpy_of_homolysis_ev": 3.265}
{"bond": "C-Si", "radicals_formed": "C=CC[SiH2] + [CH2]C=O", "enthalpy_of_homolysis_ev": 3.660}
{"bond": "C-C", "radicals_formed": "[CH2][SiH2]CC=C + [CH]=O", "enthalpy_of_homolysis_ev": 3.637}
{"bond": "C-H", "radicals_formed": "[CH]=CC[SiH2]CC=O + [H]", "enthalpy_of_homolysis_ev": 4.840}
{"bond": "C-H", "radicals_formed": "C=[C]C[SiH2]CC=O + [H]", "enthalpy_of_homolysis_ev": 4.658}
{"bond": "C-H", "radicals_formed": "C=C[CH][SiH2]CC=O + [H]", "enthalpy_of_homolysis_ev": 3.761}
{"bond": "Si-H", "radicals_formed": "C=CC[SiH]CC=O + [H]", "enthalpy_of_homolysis_ev": 4.030}
{"bond": "C-H", "radicals_formed": "C=CC[SiH2][CH]C=O + [H]", "enthalpy_of_homolysis_ev": 4.107}
{"bond": "C-H", "radicals_formed": "C=CC[SiH2]C[C]=O + [H]", "enthalpy_of_homolysis_ev": 3.853}